Calculated positions (Å), a relaxed molecule. Atoms in the order of the SMILES, hydrogens last

O=C(O)CC(=O)OC(=O)CCCl:

{"atoms": ["O", "C", "O", "C", "C", "O", "O", "C", "O", "C", "C", "Cl", "H", "H", "H", "H", "H", "H", "H"],
 "positions": [[0.78, -0.322, 1.607], [-0.103, 0.321, 2.111], [-0.638, 0.023, 3.305], [-0.776, 1.537, 1.531], [-0.07, 2.178, 0.361], [0.141, 3.35, 0.297], [0.408, 1.374, -0.651], [-0.155, 0.158, -0.939], [-1.287, -0.128, -0.67], [0.826, -0.703, -1.673], [0.204, -2.029, -2.049], [1.396, -3.031, -2.919], [-0.188, -0.771, 3.62], [-1.778, 1.237, 1.225], [-0.871, 2.298, 2.3], [1.173, -0.164, -2.554], [1.689, -0.842, -1.023], [-0.649, -1.901, -2.706], [-0.105, -2.585, -1.171]]}

Bonds of each atom but hydrogen, with their lengths:
O1: C2 1.203
C2: O1 1.203, O3 1.342, C4 1.506
O3: C2 1.342, H13 0.965
C4: C2 1.506, C5 1.509, H14 1.090, H15 1.086
C5: C4 1.509, O6 1.193, O7 1.378
O6: C5 1.193
O7: C5 1.378, C8 1.371
C8: O7 1.371, O9 1.198, C10 1.497
O9: C8 1.198
C10: C8 1.497, C11 1.512, H16 1.090, H17 1.089
C11: C10 1.512, Cl12 1.784, H18 1.084, H19 1.084
Cl12: C11 1.784

Double bonds: O1=C2, C5=O6, C8=O9